Isomers, computed (gas phase, 298.15 K):

C12H17NO4S (±0.8 kcal/mol)

isomer: relative enthalpy (kcal/mol)
- COC(=O)c1cccc(S(=O)(=O)NCC(C)C)c1: 3.1
- CC(C)(C)c1[nH]c(S)c(C(=O)OCC=O)c1CO: 7.3
- COC(=O)CNS(=O)(=O)c1cccc(C(C)C)c1: 3.4
- CC(=O)Oc1cc(S(C)(=O)=O)cc(C(C)(C)C)n1: 0.0

C18H25N3O2S (±1 kcal/mol)

- CCO[C@@H]1CCS[C@@]2(CNc3conc3C#N)[C@@H]1[C@H](C)[C@@H]1CC[C@@H]12: 64.2
- C#C[C@@H]1CN[C@@]2(S(=O)(=O)Nc3ccccc3NC)CCCC[C@H]2C1: 35.5
- CCCO[C@@H]1[C@@H](C(=O)Nc2ncc(C)cn2)[C@@H]2C[C@H]3SCC[C@H]3[C@@H]21: 0.0
- CC(=O)[C@@H]1CCCCCC[C@@]1(C=O)/N=C/n1ncc2c1CCCS2: 26.5

C9H8N4O (±0.6 kcal/mol)

- O=C(Nc1cc[nH]n1)c1ccccn1: 14.1
- O=C(Nc1ccccc1)c1cn[nH]n1: 22.3
- [N-]=[N+]=NC(=O)c1ncccc1C1CC1: 72.2
- CC(=O)Nc1cccc2nnncc12: 43.9
- O=C(Nc1cnccn1)c1cc[nH]c1: 12.5
- NC(=O)c1cc(-c2ccncc2)[nH]n1: 10.4
- O=C(Nc1ccccc1)c1nc[nH]n1: 10.5
- Nc1nc(=O)[nH]cc1-c1ccncc1: 0.0

C10H13N (±0.5 kcal/mol)

- CCc1cncc(C2CC2)c1: 16.0
- C#CC/N=C/C=C/C1CCC1: 81.1
- C[C@@H]1C[C@H]1c1ccc(N)cc1: 9.8
- CC(C)=Cc1ccc(N)cc1: 0.0
- C#Cc1ccc(C(C)(C)C)[nH]1: 31.7